A relaxed molecule: calculated positions (Å); atoms in the order of the SMILES, hydrogens last

## FCBCc1ccc(C(F)(F)F)cc1

Bonds of each atom but hydrogen, with their lengths:
F1: C2 1.399
C2: F1 1.399, B3 1.562, H15 1.093, H16 1.096
B3: C2 1.562, C4 1.562, H17 1.193
C4: B3 1.562, C5 1.515, H18 1.087, H19 1.087
C5: C4 1.515, C6 1.397, C14 1.398
C6: C5 1.397, C7 1.387, H20 1.081
C7: C6 1.387, C8 1.390, H21 1.080
C8: C7 1.390, C9 1.498, C13 1.390
C9: C8 1.498, F10 1.338, F11 1.342, F12 1.337
F10: C9 1.338
F11: C9 1.342
F12: C9 1.337
C13: C8 1.390, C14 1.388, H22 1.082
C14: C5 1.398, C13 1.388, H23 1.081

Aromatic bonds: C5:C6, C5:C14, C6:C7, C7:C8, C8:C13, C13:C14

Angles: F1–C2–B3 114°, C2–B3–C4 122°, B3–C4–C5 99°, C4–C5–C6 121°, C4–C5–C14 121°, C6–C5–C14 119°, C5–C6–C7 121°, C6–C7–C8 120°, C7–C8–C9 120°, C7–C8–C13 120°, C9–C8–C13 120°, C8–C9–F10 112°, C8–C9–F11 112°, C8–C9–F12 112°, F10–C9–F11 107°, F10–C9–F12 107°, F11–C9–F12 107°, C8–C13–C14 120°, C5–C14–C13 121°

23
FCBCc1ccc(C(F)(F)F)cc1
F 1.392 1.316 -3.009
C 0.238 2.009 -2.628
B -0.949 1.087 -2.204
C -0.809 -0.466 -2.116
C -0.391 -0.578 -0.664
C -1.347 -0.734 0.343
C -0.971 -0.795 1.677
C 0.372 -0.685 2.020
C 0.774 -0.697 3.463
F -0.036 -1.463 4.202
F 0.734 0.533 3.998
F 2.020 -1.151 3.634
C 1.334 -0.512 1.032
C 0.953 -0.453 -0.301
H 0.514 2.700 -1.827
H -0.069 2.631 -3.477
H -1.955 1.629 -1.863
H -0.031 -0.867 -2.761
H -1.742 -1.001 -2.274
H -2.391 -0.821 0.076
H -1.716 -0.932 2.447
H 2.378 -0.430 1.303
H 1.698 -0.314 -1.072